Computed reaction enthalpies from bond strengths (gas phase, 298.15 K, bond dissociation enthalpies in kJ/mol, from a machine-learned potential, ±3 kJ/mol)

C#Cc1cccc2ccc(OC)cc12 + ammonia, N -> methylamine, CN + C#Cc1cccc2ccc(O)cc12; broken C-O in C#Cc1cccc2ccc(OC)cc12 268, N-H in ammonia, N 449; formed C-N in methylamine, CN 352, O-H in C#Cc1cccc2ccc(O)cc12 360; ΔH 717 - 712 = 5 kJ/mol